A relaxed molecule, calculated positions (Å). Atoms in no particular order

14
C3H7NO3
C -0.333 -0.333 0.988
H 0.811 -1.745 -1.091
C -0.143 -0.180 -0.534
C -0.020 1.282 -0.910
H 0.891 1.711 -0.500
N 0.794 -0.227 1.717
H 1.679 -0.304 1.250
H 0.739 -0.381 2.707
H -0.879 1.832 -0.533
O 1.041 -0.822 -0.949
H -1.898 -0.901 -0.452
O -1.239 -0.778 -1.152
H 0.004 1.349 -1.995
O -1.447 -0.500 1.454

Bonds of each atom but hydrogen, with their lengths:
C1: C3 1.541, N6 1.346, O14 1.219
C3: C1 1.541, C4 1.515, O10 1.409, O12 1.393
C4: C3 1.515, H5 1.087, H9 1.087, H13 1.087
N6: C1 1.346, H7 1.004, H8 1.003
O10: H2 0.962, C3 1.409
O12: C3 1.393, H11 0.969
O14: C1 1.219

Double bond: C1=O14

SMILES: CC(O)(O)C(N)=O

Atoms in the order of the SMILES: C4, C3, O12, O10, C1, N6, O14